Reaction thermochemistry (computed, gas phase, 298.15 K, from a machine-learned potential, ±3 kJ/mol)

reaction	type	reaction enthalpy (kJ/mol)	ΔG (kJ/mol)
CSC1(C#N)CCCO1 + water (O) ⇌ CSC1(C(N)=O)CCCO1	addition of water to the C≡N bond	-93	-45
CSC1(C#N)CCCO1 + chlorine (ClCl) ⇌ CSC1(C#N)CCC(Cl)O1 + hydrogen chloride (Cl)	chlorination of a saturated carbon	-135	-132
CC(=O)NCC(O)CBr + chlorine (ClCl) ⇌ CC(=O)NCC(O)C(Cl)Br + hydrogen chloride (Cl)	chlorination of a saturated carbon	-102	-99
CC(=O)NCC(O)CBr + chlorine (ClCl) ⇌ O=C(CCl)NCC(O)CBr + hydrogen chloride (Cl)	chlorination of a saturated carbon	-102	-101
COC1CCCC(NC(C)=O)C1 + chlorine (ClCl) ⇌ COC1CC(NC(C)=O)CCC1Cl + hydrogen chloride (Cl)	chlorination of a saturated carbon	-121	-119
COC1CCCC(NC(C)=O)C1 + chlorine (ClCl) ⇌ COC1(Cl)CCCC(NC(C)=O)C1 + hydrogen chloride (Cl)	chlorination of a saturated carbon	-141	-136
O=C(O)C1CC(Br)CO1 + chlorine (ClCl) ⇌ O=C(O)C1CC(Cl)(Br)CO1 + hydrogen chloride (Cl)	chlorination of a saturated carbon	-109	-107
O=C(O)C1CC(Br)CO1 + methanol (CO) ⇌ COC(=O)C1CC(Br)CO1 + water (O)	esterification with methanol	-17	-14
C1=CC(Cc2ccccc2)C=CO1 + water (O) ⇌ OC1COC=CC1Cc1ccccc1	addition of water to the C=C bond	-33	16
C1=CC(Cc2ccccc2)C=CO1 + hydrogen chloride (Cl) ⇌ ClC1COC=CC1Cc1ccccc1	addition of hydrogen chloride to the C=C bond	-51	-5
OB(O)C1COOO1 + chlorine (ClCl) ⇌ OB(O)C1OOOC1Cl + hydrogen chloride (Cl)	chlorination of a saturated carbon	-119	-116
OB(O)C1COOO1 + chlorine (ClCl) ⇌ OB(O)C1(Cl)COOO1 + hydrogen chloride (Cl)	chlorination of a saturated carbon	-128	-125